Computed geometry (gas phase, Å, at the energy minimum)

24
C7H13NO3
H 2.272 0.739 0.318
C 0.283 -1.109 -0.376
H 1.359 1.933 2.457
C 0.988 2.622 1.697
H 1.829 3.232 1.371
O 0.051 -2.308 1.483
C -0.771 -1.961 -1.011
H 0.077 0.430 -1.802
H 1.917 1.894 -0.950
C 0.449 1.805 0.557
O -0.745 1.707 0.356
C -2.166 -1.418 -0.685
O -2.388 -0.129 -1.219
H -1.915 0.515 -0.676
H -0.694 -2.985 -0.647
H -2.913 -2.072 -1.132
H 0.458 -2.283 2.351
N 0.684 -1.230 0.832
H -0.637 -1.955 -2.093
H -2.310 -1.428 0.398
H 1.624 -0.384 -1.853
C 0.870 0.023 -1.175
H 0.205 3.243 2.120
C 1.473 1.119 -0.319

Structure: CC(=O)CC/C(CCO)=N/O

24
C7H13NO3
O 0.961 0.620 3.049
H 1.005 1.331 2.402
H -0.109 3.375 -0.049
H -0.470 -0.563 3.824
C -1.298 0.080 -0.784
H -1.055 1.021 3.310
C -0.388 0.194 3.047
N -0.355 1.722 0.777
H 1.735 -1.221 -3.441
C 1.967 -1.355 -2.385
H 2.636 -0.543 -2.097
H -1.816 -0.868 -0.660
H -0.186 -1.265 1.470
H -2.006 0.821 -1.155
O 0.430 -2.128 -0.740
H 2.461 -2.308 -2.225
H -0.612 -0.225 -2.810
C -0.796 0.540 0.557
C -0.816 -0.409 1.721
H -1.835 -0.796 1.813
H 0.428 0.816 -1.874
O -0.412 2.527 -0.381
C -0.182 -0.085 -1.813
C 0.712 -1.278 -1.556

Structure: CC(=O)CC/C(CCO)=N\O

18
C6H8N2O2
H 1.739 -1.240 -0.920
N 2.195 0.457 2.475
N -0.401 1.764 -0.854
H -1.858 -2.130 0.260
C 0.904 -1.322 -0.227
O -0.258 -1.625 -0.955
H -0.840 -0.803 1.895
H -0.963 3.140 -1.970
C -1.391 -1.242 -0.168
H 1.130 -2.084 0.528
C 1.466 0.267 1.597
H 1.619 1.383 -0.940
O -0.106 2.741 -1.803
C 0.559 0.006 0.477
C -0.877 -0.300 0.931
H -1.472 0.603 1.022
H -2.095 -0.752 -0.835
C 0.650 1.137 -0.512

Structure: N#C[C@]1(/C=N/O)CCOC1

18
C6H8N2O2
H 2.049 0.534 0.994
C 0.122 -0.279 0.419
H -1.553 0.852 1.384
C 0.569 -1.600 0.861
C 0.364 -0.033 -1.094
H 1.153 -0.691 -1.450
H -0.534 -0.235 -1.668
H -2.779 -2.278 -0.463
C -1.321 -0.023 0.792
C 0.996 0.830 1.027
N -2.330 -0.723 0.454
C 0.799 1.445 -1.143
H 0.145 2.066 -1.746
O 0.737 1.935 0.196
N 0.991 -2.608 1.240
H 1.821 1.534 -1.518
H 0.721 1.086 2.048
O -1.950 -1.813 -0.332

Structure: N#C[C@]1(/C=N\O)CCOC1

20
C6H7F3N4
N 2.424 1.762 -0.880
N 0.260 2.754 -0.956
N -1.458 -1.153 -0.308
C 1.947 0.843 -0.033
C 0.629 0.813 0.396
H -1.511 -2.564 -1.682
C 0.095 -0.226 1.331
C -0.156 1.831 -0.133
F -0.829 -2.364 1.563
F -1.437 1.894 0.226
H 0.881 -0.579 1.996
F 0.575 -2.074 -0.053
C -0.434 -1.448 0.608
N -2.090 -2.270 -0.909
H -0.707 0.178 1.946
H 1.914 3.422 -1.982
H 2.647 0.095 0.318
H -2.147 -3.037 -0.248
C 1.552 2.669 -1.297
H -2.154 -0.545 0.097

Structure: NNC(F)(F)Cc1cncnc1F

52
C19H29N3O
C -1.604 -0.630 -2.423
H 4.647 2.429 -0.188
C 2.688 4.804 -1.326
H -1.698 -2.458 -0.271
C 1.768 -0.419 -1.586
C -2.189 -1.237 2.919
C 2.741 1.834 -0.994
H -2.048 -1.599 -2.648
H 2.692 1.571 1.151
H 2.206 -2.604 -1.245
C -2.452 0.590 1.203
H 4.606 2.361 -1.930
H 4.739 4.730 -1.012
C 2.052 1.981 0.368
H 1.102 1.448 0.387
O -3.296 0.712 -1.473
C -3.722 -2.128 0.316
C -2.344 0.002 -1.240
H -2.190 1.617 0.947
H 2.677 5.883 -1.381
H -1.713 0.028 -3.280
H 1.741 4.297 -1.446
N -0.205 -0.858 -2.159
N 0.287 -2.058 -1.885
H -1.734 -1.495 3.877
H -2.957 -3.831 2.404
C -1.912 0.224 2.581
H -1.568 -4.312 1.426
H -0.831 0.395 2.597
C 3.830 4.148 -1.121
H -1.355 -3.892 3.127
C -2.229 -1.836 0.455
H -2.346 0.876 3.339
C 1.544 -1.805 -1.526
H -3.916 -3.193 0.427
H -0.794 -0.280 0.169
H -3.542 0.540 1.193
H 1.860 3.027 0.596
H 4.264 -1.291 -1.449
N 0.627 0.157 -1.981
C 4.163 -0.235 -1.237
C -1.900 -3.639 2.218
C -1.661 -2.183 1.842
C 4.021 2.659 -1.056
C 2.969 0.368 -1.282
H -0.577 -2.027 1.772
H 2.055 2.195 -1.764
H 5.065 0.306 -0.998
H -4.094 -1.827 -0.664
H -3.266 -1.389 3.038
H -4.317 -1.600 1.060
C -1.887 -0.356 0.151

Structure: C=CC[C@H](C)C(=C)c1cnn(CC(=O)[C@H]2CCC[C@@H](C)[C@H]2C)n1